**Conformers (calculated, gas phase, atoms numbered as in the SMILES, hydrogens last, machine-learned potential, ±0.4 kJ/mol)**

**CC#CC[C@H](N)S**

conformer	shape	ΔE (kJ/mol)
1	C3-C4-C5-N6 62°; C4-C5-N6-H14 -58°; C4-C5-S7-H16 54°	0.00
2	C3-C4-C5-N6 -175°; C4-C5-N6-H14 176°; C4-C5-S7-H16 -51°	4.44
3	C3-C4-C5-N6 -62°; C4-C5-N6-H14 58°; C4-C5-S7-H16 68°	5.06
4	C3-C4-C5-N6 57°; C4-C5-N6-H14 -58°; C4-C5-S7-H16 -64°	7.51
5	C3-C4-C5-N6 -59°; C4-C5-N6-H14 -62°; C4-C5-S7-H16 176°	7.61

**CC[C@](O)(NC)C(=O)c1cc(O)n[nH]1**

conformer	shape	ΔE (kJ/mol)
1	C1-C2-C3-O4 -60°; C2-C3-O4-H20 113°; C2-C3-N5-C6 175°; C2-C3-C7-O8 -108°; C3-C7-C9-C10 -165°; hydrogen bond O4-H···O8 1.95 Å; hydrogen bond N14-H···N5 2.13 Å	0.00
2	C1-C2-C3-O4 60°; C2-C3-O4-H20 107°; C2-C3-N5-C6 176°; C2-C3-C7-O8 -104°; C3-C7-C9-C10 -167°; hydrogen bond O4-H···O8 1.95 Å; hydrogen bond N14-H···N5 2.12 Å	2.94
3	C1-C2-C3-O4 60°; C2-C3-O4-H20 108°; C2-C3-N5-C6 179°; C2-C3-C7-O8 -106°; C3-C7-C9-C10 7°; hydrogen bond O4-H···O8 1.96 Å	9.16
4	C1-C2-C3-O4 -60°; C2-C3-O4-H20 112°; C2-C3-N5-C6 175°; C2-C3-C7-O8 -108°; C3-C7-C9-C10 -165°; hydrogen bond O4-H···O8 1.96 Å; hydrogen bond N14-H···N5 2.13 Å	11.88
5	C1-C2-C3-O4 175°; C2-C3-O4-H20 98°; C2-C3-N5-C6 58°; C2-C3-C7-O8 -93°; C3-C7-C9-C10 -169°; hydrogen bond O4-H···O8 1.97 Å; hydrogen bond N14-H···N5 2.10 Å	12.74

**CC(=O)N[C@H]1C=C(c2ccc(N)cc2)C1**

conformer	shape	ΔE (kJ/mol)
1	C1-C2-N4-C5 176°; C2-N4-C5-C6 169°; C6-C7-C8-C9 178°; C10-C11-N12-H24 26°	0.00
2	C1-C2-N4-C5 174°; C2-N4-C5-C6 176°; C6-C7-C8-C9 0°; C10-C11-N12-H24 -26°	0.21
3	C1-C2-N4-C5 175°; C2-N4-C5-C6 172°; C6-C7-C8-C9 180°; C10-C11-N12-H24 -26°	0.40
4	C1-C2-N4-C5 -176°; C2-N4-C5-C6 127°; C6-C7-C8-C9 -3°; C10-C11-N12-H24 158°	1.44

**N[C@H](CO)C(=O)NCO**

conformer	shape	ΔE (kJ/mol)
1	H10-N1-C2-C3 43°; N1-C2-C3-O4 -62°; C2-C3-O4-H15 -76°; N1-C2-C5-O6 148°; C2-C5-N7-C8 177°	0.00
2	H10-N1-C2-C3 -42°; N1-C2-C3-O4 60°; C2-C3-O4-H15 -177°; N1-C2-C5-O6 -172°; C2-C5-N7-C8 173°; hydrogen bond O9-H···O6 2.27 Å	6.83
3	H10-N1-C2-C3 -158°; N1-C2-C3-O4 57°; C2-C3-O4-H15 -45°; N1-C2-C5-O6 27°; C2-C5-N7-C8 -171°; hydrogen bond O4-H···N1 2.23 Å	9.57
4	H10-N1-C2-C3 -66°; N1-C2-C3-O4 58°; C2-C3-O4-H15 90°; N1-C2-C5-O6 160°; C2-C5-N7-C8 180°; hydrogen bond O9-H···O6 2.30 Å	12.03
5	H10-N1-C2-C3 -172°; N1-C2-C3-O4 168°; C2-C3-O4-H15 -83°; N1-C2-C5-O6 -5°; C2-C5-N7-C8 -175°; hydrogen bond N7-H···O4 2.02 Å; hydrogen bond O9-H···O6 2.28 Å	15.15

**CCc1ccc(CC)[nH]1**

conformer	shape	ΔE (kJ/mol)
1	C1-C2-C3-C4 112°; C5-C6-C7-C8 0°	0.00
2	C1-C2-C3-C4 112°; C5-C6-C7-C8 -113°	0.21
3	C1-C2-C3-C4 62°; C5-C6-C7-C8 -114°	3.29

**C=CCC(=S)C#N**

conformer	shape	ΔE (kJ/mol)
1	C1-C2-C3-C4 -109°; C2-C3-C4-S5 -107°	0.00
2	C1-C2-C3-C4 118°; C2-C3-C4-S5 -118°	0.19
3	C1-C2-C3-C4 12°; C2-C3-C4-S5 -109°	2.97